## Proton affinities, calculated (gas phase, 298.15 K, ±0.5 kcal/mol)

### CC#CCC(=O)C(O)O

ion formed,atom,proton affinity (kcal/mol)
CC#CCC(=[OH+])C(O)O,O,196.5
CC#CCC(=O)C(O)[OH2+],O,188.7

### C=CCOCC=CC#CC

ion formed,atom,proton affinity (kcal/mol)
C=CC[OH+]CC=CC#CC,O,206.1